## Tautomeric equilibria (calculated, gas phase, 298.15 K, ±1 kcal/mol)

tautomer A	tautomer B	ΔH (A to B) (kcal/mol)	ΔG (A to B) (kcal/mol)
CC(C)(C[Si](C)(C)C(N)C(C)(C)CNN)c1cnc(CCO)o1	CC(C)(C[Si](C)(C)C(N)C(C)(C)CNN)C1=CNC(=CCO)O1	21.1	21.6
CC(C)(Cc1nc(S)cnc1C(C=NO)(CO)NO)CC(F)F	CC(C)(CC1=NC(=S)CN=C1C(CO)(CN=O)NO)CC(F)F	37.1	36.1
CC(C)(Cc1nc(S)cnc1C(C=NO)(CO)NO)CC(F)F	CC(C)(C=C1N=C(S)CN=C1C(C=NO)(CO)NO)CC(F)F	19.4	18.1
CC(C)(Cc1nc(S)cnc1C(C=NO)(CO)NO)CC(F)F	CC(C)(CC1=NC(=S)CN=C1C(C=NO)(CO)NO)CC(F)F	24.5	23.2
CC(C)(Cc1nc(S)cnc1C(C=NO)(CO)NO)CC(F)F	CC(C)(Cc1[nH]c(=S)cnc1C(CO)(CN=O)NO)CC(F)F	18.7	18.3
CC(C)(NS(=O)(=O)C1CCCN1)c1ncnc(NC(F)(F)F)n1	CC(C)(NS(=O)(=O)C1CCCN1)c1ncnc(=NC(F)(F)F)[nH]1	7.4	8.5
CC(C)(NS(=O)(=O)C1CCCN1)c1ncnc(NC(F)(F)F)n1	CC(C)(NS(=O)(=O)C1CCCN1)c1nc(=NC(F)(F)F)nc[nH]1	11.9	13.2
CC(C)(NS(=O)(=O)C1CCCN1)c1ncnc(NC(F)(F)F)n1	CC(C)(NS(=O)(=O)C1CCCN1)c1nc[nH]c(=NC(F)(F)F)n1	9.6	10.8
CC(C)(c1ccoc1C(F)F)C(C=O)(CC(N)=O)OC(F)(F)F	CC(C)(c1ccoc1C(F)F)C(C=O)(CC(=N)O)OC(F)(F)F	11.7	12.5
CC(C)(c1ccoc1C(F)F)C(C=O)(CC(N)=O)OC(F)(F)F	CC(C)(c1ccoc1C(F)F)C(C=O)(C=C(N)O)OC(F)(F)F	18.0	18.3
CC(C)(c1cncc(NN)c1C(=O)c1ccccc1)C(F)(F)C=O	CC(C)(C1=CNC=C(N=N)C1=C(O)c1ccccc1)C(F)(F)C=O	27.0	27.1
CC(C)(c1cncc(NN)c1C(=O)c1ccccc1)C(F)(F)C=O	CC(C)(C1=CNC=C(N=N)C1C(=O)c1ccccc1)C(F)(F)C=O	15.5	16.1
CC(C)(c1cncc(NN)c1C(=O)c1ccccc1)C(F)(F)C=O	CC(C)(C1=CN=CC(=NN)C1=C(O)c1ccccc1)C(F)(F)C=O	18.9	19.8
CC(C)(c1cncc(NN)c1C(=O)c1ccccc1)C(F)(F)C=O	CC(C)(C1=CN=CC(=NN)C1C(=O)c1ccccc1)C(F)(F)C=O	14.4	14.5
CC(C)(c1nc(C=O)cc(Cl)c1Cl)C(C(=O)CCl)S(C)(=O)=O	CC(C)(c1nc(C=O)cc(Cl)c1Cl)C(C(O)=CCl)S(C)(=O)=O	5.0	5.1
CC(C)(c1nc(C=O)cc(Cl)c1Cl)C(C(=O)CCl)S(C)(=O)=O	CC(C)(C(=C(O)CCl)S(C)(=O)=O)c1nc(C=O)cc(Cl)c1Cl	9.5	10.1
CC(C)C#Cc1nc(C(=O)c2cccnc2)[nH]c1Cl	CC(C)C#Cc1[nH]c(C(=O)c2cccnc2)nc1Cl	-2.8	-2.7
CC(C)C#Cc1nc(C(=O)c2cccnc2)[nH]c1Cl	CC(C)C#CC1=NC(=C(O)c2cccnc2)N=C1Cl	9.5	10.0
CC(C)C#Cc1nc(C(=O)c2cccnc2)[nH]c1Cl	CC(C)C#CC1=NC(C(=O)c2cccnc2)N=C1Cl	20.7	20.4
CC(C)C(=O)c1cccc2cnc(C(F)F)cc12	CC(C)=C(O)c1cccc2cnc(C(F)F)cc12	8.1	7.5